## Bond lengths and angles, calculated (isolated molecules, atoms numbered as in the SMILES, hydrogens last)

### C=CO[C@H](/C=C/Cc1ccccc1)C(N)=O

| bond | length (Å) |
| --- | --- |
| C1=C2 | 1.332 |
| C2-O3 | 1.363 |
| O3-C4 | 1.416 |
| C4-C5 | 1.499 |
| C5=C6 | 1.331 |
| C6-C7 | 1.506 |
| C7-C8 | 1.502 |
| C8:C9 | 1.394 |
| C9:C10 | 1.390 |
| C10:C11 | 1.391 |
| C11:C12 | 1.390 |
| C12:C13 | 1.391 |
| C4-C14 | 1.533 |
| C14-N15 | 1.350 |
| C14=O16 | 1.215 |
| C13:C8 | 1.394 |

| angle | value (degrees) |
| --- | --- |
| C1-C2-O3 | 127.8 |
| C2-O3-C4 | 116.0 |
| O3-C4-C5 | 109.7 |
| O3-C4-C14 | 112.5 |
| C5-C4-C14 | 108.4 |
| C4-C5-C6 | 124.4 |
| C5-C6-C7 | 124.9 |
| C6-C7-C8 | 114.4 |
| C7-C8-C9 | 120.5 |
| C7-C8-C13 | 120.8 |
| C9-C8-C13 | 118.7 |
| C8-C9-C10 | 120.8 |
| C9-C10-C11 | 120.1 |
| C10-C11-C12 | 119.6 |

### C=CO[C@H](/C=C/Cc1ccccc1)CF

| bond | length (Å) |
| --- | --- |
| C1=C2 | 1.333 |
| C2-O3 | 1.357 |
| O3-C4 | 1.418 |
| C4-C5 | 1.503 |
| C5=C6 | 1.331 |
| C6-C7 | 1.506 |
| C7-C8 | 1.502 |
| C8:C9 | 1.394 |
| C9:C10 | 1.391 |
| C10:C11 | 1.391 |
| C11:C12 | 1.391 |
| C12:C13 | 1.391 |
| C4-C14 | 1.511 |
| C14-F15 | 1.382 |
| C13:C8 | 1.394 |

| angle | value (degrees) |
| --- | --- |
| C1-C2-O3 | 128.1 |
| C2-O3-C4 | 117.2 |
| O3-C4-C5 | 113.6 |
| O3-C4-C14 | 106.3 |
| C5-C4-C14 | 109.5 |
| C4-C5-C6 | 124.2 |
| C5-C6-C7 | 125.1 |
| C6-C7-C8 | 114.0 |
| C7-C8-C9 | 120.5 |
| C7-C8-C13 | 120.8 |
| C9-C8-C13 | 118.7 |
| C8-C9-C10 | 120.8 |
| C9-C10-C11 | 120.1 |
| C10-C11-C12 | 119.6 |